Computed positions (Å) and forces (eV/Å, ±0.009), distorted molecules. Atoms in the order of the SMILES, hydrogens last

## CC#CCC(=O)/C=C(/O)[SiH3]

Energy above the relaxed shape: 1.505 eV

C1: at (0.336, 4.157, 0.090); force (2.381, -2.556, -4.545)
C2: at (-0.367, 2.851, 0.072); force (6.855, 11.330, -0.342)
C3: at (-1.014, 1.947, 0.100); force (-8.271, -11.922, 0.221)
C4: at (-1.831, 0.662, 0.075); force (4.150, -0.037, -0.708)
C5: at (-0.883, -0.662, -0.102); force (-4.299, 2.132, -0.411)
O6: at (-1.450, -1.616, -0.610); force (-0.127, -0.830, -0.417)
C7: at (0.393, -0.732, 0.385); force (3.127, 3.351, 1.957)
C8: at (1.079, -1.843, 0.209); force (0.948, -1.605, 0.746)
O9: at (2.326, -1.936, 0.748); force (-0.082, -1.068, -0.557)
Si10: at (0.274, -3.359, -0.564); force (0.226, 0.103, -0.271)
H11: at (-0.014, 4.899, -0.647); force (-0.188, -0.660, 0.161)
H12: at (1.454, 3.930, -0.226); force (-2.082, 0.721, 0.927)
H13: at (0.279, 4.581, 0.991); force (0.088, 1.530, 3.576)
H14: at (-2.357, 0.485, 0.963); force (-0.781, -0.002, 1.357)
H15: at (-2.484, 0.597, -0.752); force (-0.710, 0.191, -0.818)
H16: at (0.893, 0.164, 0.889); force (-0.910, -1.290, -0.766)
H17: at (2.633, -2.861, 0.599); force (-0.201, 0.997, 0.110)
H18: at (-0.817, -3.999, 0.152); force (-0.125, -0.090, 0.273)
H19: at (1.457, -4.258, -0.519); force (0.118, -0.255, 0.140)
H20: at (0.021, -3.135, -1.962); force (-0.116, -0.040, -0.634)

## c1ccc(C[C@@H]2C[C@H]2Oc2ccccc2)cc1

Energy above the relaxed shape: 1.409 eV

C1: at (2.552, 0.669, -2.258); force (0.001, 0.009, 0.033)
C2: at (2.689, 1.254, -1.001); force (0.007, -0.009, 0.010)
C3: at (2.416, 0.517, 0.144); force (-0.008, -0.019, -0.008)
C4: at (1.998, -0.812, 0.057); force (0.003, 0.013, -0.024)
C5: at (1.617, -1.574, 1.297); force (0.010, 0.000, 0.012)
C6: at (0.343, -1.052, 1.923); force (-0.012, -0.014, -0.001)
C7: at (-0.546, -1.997, 2.698); force (-0.020, 0.031, 0.013)
C8: at (-0.987, -1.469, 1.376); force (0.040, 0.031, -0.093)
O9: at (-2.056, -0.572, 1.450); force (-0.570, 0.463, 0.077)
C10: at (-2.146, 0.383, 0.474); force (3.990, -2.284, -1.611)
C11: at (-3.081, 1.292, 0.432); force (-7.029, -1.900, 9.455)
C12: at (-3.392, 2.273, -0.340); force (0.366, 3.398, -4.179)
C13: at (-2.506, 2.404, -1.408); force (0.054, 0.661, -0.806)
C14: at (-1.448, 1.516, -1.524); force (0.051, 0.022, -0.063)
C15: at (-1.258, 0.500, -0.588); force (0.713, -0.465, -0.216)
C16: at (1.874, -1.390, -1.205); force (0.017, 0.011, 0.020)
C17: at (2.148, -0.656, -2.356); force (-0.006, -0.033, -0.036)
H18: at (2.766, 1.242, -3.148); force (-0.003, 0.006, -0.022)
H19: at (3.008, 2.283, -0.915); force (0.001, 0.009, -0.003)
H20: at (2.519, 0.981, 1.117); force (0.000, 0.004, 0.002)
H21: at (1.485, -2.630, 1.049); force (0.005, 0.011, 0.001)
H22: at (2.422, -1.522, 2.034); force (-0.014, -0.008, -0.007)
H23: at (0.374, -0.033, 2.286); force (-0.001, 0.013, 0.007)
H24: at (-1.068, -1.606, 3.558); force (0.011, -0.006, -0.003)
H25: at (-0.249, -3.033, 2.758); force (-0.006, -0.005, -0.008)
H26: at (-1.012, -2.132, 0.517); force (-0.003, 0.003, 0.009)
H27: at (-3.893, 1.152, 1.433); force (2.231, 0.314, -2.672)
H28: at (-4.223, 2.957, -0.236); force (0.025, -0.272, 0.277)
H29: at (-2.644, 3.190, -2.137); force (0.088, 0.002, -0.094)
H30: at (-0.748, 1.604, -2.344); force (-0.021, 0.002, 0.019)
H31: at (-0.421, -0.172, -0.692); force (0.086, 0.008, -0.108)
H32: at (1.556, -2.421, -1.288); force (-0.007, -0.008, -0.004)
H33: at (2.044, -1.121, -3.328); force (0.003, 0.013, 0.022)

## CO[C@@H]1C[C@@H]1O

Energy above the relaxed shape: 5.671 eV

C1: at (0.200, 0.593, 1.885); force (1.419, 0.653, -2.777)
O2: at (-0.696, 0.560, 0.639); force (1.353, 1.046, 5.719)
C3: at (-0.502, -0.622, 0.089); force (3.729, 5.644, -9.024)
C4: at (0.805, -0.558, -1.062); force (0.506, 1.330, 1.721)
C5: at (-0.747, -0.232, -1.458); force (10.687, -25.438, 7.727)
O6: at (-1.051, 0.780, -1.675); force (-9.047, 26.110, -7.347)
H7: at (0.017, 1.536, 2.338); force (-0.222, 0.696, 0.473)
H8: at (0.101, -0.219, 2.593); force (-0.691, -0.344, -0.251)
H9: at (1.296, 0.564, 1.493); force (-1.910, 0.041, 0.567)
H10: at (-0.703, -1.468, 0.448); force (-1.786, -6.376, 3.335)
H11: at (1.318, -1.492, -1.308); force (-0.791, -0.065, -0.022)
H12: at (1.701, 0.260, -0.980); force (-2.709, -1.448, 0.186)
H13: at (-0.960, -1.105, -2.062); force (-1.089, 0.130, -0.481)
H14: at (-1.184, 1.595, -1.138); force (0.552, -1.981, 0.173)

## COc1ccc(C[C@@](N)(C#N)c2cccs2)cc1

Energy above the relaxed shape: 0.529 eV

C1: at (-0.746, 1.257, -5.385); force (-0.455, -2.926, -0.097)
O2: at (-1.552, 1.530, -4.266); force (0.165, 0.114, 0.797)
C3: at (-1.008, 1.259, -3.021); force (-2.099, 1.159, -1.194)
C4: at (0.225, 0.745, -2.835); force (1.745, -0.352, 0.613)
C5: at (0.688, 0.585, -1.522); force (0.947, -1.011, 0.122)
C6: at (-0.098, 0.844, -0.411); force (0.132, 0.391, -0.251)
C7: at (0.376, 0.573, 0.993); force (0.372, -0.604, -0.829)
C8: at (0.111, -0.895, 1.464); force (-1.703, 0.882, -0.800)
N9: at (-1.356, -1.143, 1.378); force (0.985, 0.851, 0.254)
C10: at (0.876, -1.807, 0.623); force (1.941, -2.559, -2.342)
N11: at (1.470, -2.562, -0.080); force (-1.639, 2.137, 1.971)
C12: at (0.538, -1.013, 2.851); force (1.646, -1.110, 2.876)
C13: at (1.739, -1.531, 3.365); force (-0.382, 0.254, -1.077)
C14: at (1.898, -1.454, 4.784); force (-2.514, 0.764, -1.992)
C15: at (0.753, -0.922, 5.323); force (0.295, -0.175, 0.398)
S16: at (-0.458, -0.511, 4.182); force (0.412, -0.027, -0.258)
C17: at (-1.359, 1.413, -0.657); force (-0.241, -0.367, 1.084)
C18: at (-1.826, 1.614, -1.929); force (-0.392, 0.099, -0.450)
H19: at (-0.555, 0.109, -5.440); force (0.117, 1.819, 0.172)
H20: at (-1.347, 1.446, -6.257); force (-0.165, 0.463, -0.197)
H21: at (0.174, 1.806, -5.407); force (0.496, 0.308, 0.085)
H22: at (0.916, 0.508, -3.638); force (-0.337, 0.040, 0.026)
H23: at (1.694, 0.138, -1.400); force (-0.685, 0.408, 0.041)
H24: at (-0.110, 1.233, 1.686); force (-0.240, 0.224, 0.433)
H25: at (1.457, 0.706, 1.065); force (-0.059, 0.164, 0.014)
H26: at (-1.581, -2.070, 1.671); force (-0.080, -0.621, 0.083)
H27: at (-1.685, -0.983, 0.442); force (-0.049, -0.063, -0.294)
H28: at (2.476, -1.982, 2.699); force (-0.156, 0.214, 0.201)
H29: at (2.734, -1.814, 5.276); force (1.266, -0.488, 1.032)
H30: at (0.545, -0.813, 6.370); force (-0.116, 0.161, 0.155)
H31: at (-1.995, 1.628, 0.209); force (0.175, 0.072, -0.409)
H32: at (-2.828, 2.036, -2.079); force (0.615, -0.219, -0.165)